Enthalpies of isomers (calculated, isolated molecules, 298.15 K)

C8H9F2NO2 (±1 kJ/mol)

isomer                                ΔH relative to the lowest isomer listed (kJ/mol)
C=C(C)[C@@H]1C(=O)NC(=O)[C@@H]1C(F)F  17
C=C(C)[C@@H]1C(=O)NC(=O)[C@H]1C(F)F   0

C13H14FNO2 (±1.1 kJ/mol)

isomer                               ΔH relative to the lowest isomer listed (kJ/mol)
C=C[C@@H](N/C=C\CC(=O)O)c1ccc(F)cc1  0
C=C[C@@H](N/C=C/CC(=O)O)c1ccc(F)cc1  3

C8H15NO2 (±0.9 kJ/mol)

isomer                        ΔH relative to the lowest isomer listed (kJ/mol)
CC[C@@H]1CO[C@H](NC(C)=O)C1   4
CC[C@@H]1CO[C@@H](NC(C)=O)C1  0

C11H11F (±2 kJ/mol)

isomer                                     ΔH relative to the lowest isomer listed (kJ/mol)
Fc1ccc([C@@H]2C=CCC2)cc1                   21
Fc1ccc(C2=CCCC2)cc1                        6
FC[C@@H]1C=C(c2ccccc2)C1                   103
CCC1=C[C@@H]1c1ccc(F)cc1                   194
Cc1ccc([C@@H]2[C@H]3[C@@H](F)[C@@H]23)cc1  176
F[C@@H]1CCC=C1c1ccccc1                     0

C9H15BO4S (±1 kJ/mol)

isomer                                 ΔH relative to the lowest isomer listed (kJ/mol)
C#C[C@@]1(B(O)O)CCCC[C@@H]1S(C)(=O)=O  12
C#C[C@@]1(B(O)O)CCCC[C@H]1S(C)(=O)=O   0

C7H9N (±0.8 kJ/mol)

isomer           ΔH relative to the lowest isomer listed (kJ/mol)
C=C(C#CC)/C=C\N  2
C=C(C#CC)/C=C/N  0

C7H12O4S (±0.9 kJ/mol)

isomer                    ΔH relative to the lowest isomer listed (kJ/mol)
CS(=O)(=O)CC(=O)/C=C\CCO  14
CS(=O)(=O)CC(=O)/C=C/CCO  0

C7H15NO4Si (±1 kJ/mol)

isomer                                       ΔH relative to the lowest isomer listed (kJ/mol)
C[Si](C)(CO)[C@@H]1C[C@H]([N+](=O)[O-])CO1   0
C[Si](C)(CO)[C@@H]1C[C@@H]([N+](=O)[O-])CO1  4